**Bond dissociation enthalpies (calculated, isolated molecules, 298.15 K, ±0.4 kcal/mol)**

NCBr:

bond: radicals formed; bond dissociation enthalpy (kcal/mol)
C-Br: [CH2]N + [Br]; 68.1
C-N: [NH2] + [CH2]Br; 90.1
C-H: N[CH]Br + [H]; 97.4
N-H: [NH]CBr + [H]; 104.2

NCC(F)(F)F:

C-N: [NH2] + [CH2]C(F)(F)F; 89.4
C-H: N[CH]C(F)(F)F + [H]; 93.6
C-C: [CH2]N + F[C](F)F; 94.6
N-H: [NH]CC(F)(F)F + [H]; 103.3
C-F: NC[C](F)F + [F]; 127.9

NCC(F)F:

C-N: [NH2] + [CH2]C(F)F; 88.6
C-C: [CH2]N + F[CH]F; 89.2
C-H: N[CH]C(F)F + [H]; 93.1
C-H: NC[C](F)F + [H]; 101.5
N-H: [NH]CC(F)F + [H]; 101.8
C-F: NC[CH]F + [F]; 121.8